Relaxed molecules: computed positions (Å); atoms in the order of the SMILES, hydrogens last

atom x y z
C1 1.429 -1.089 -2.477
P2 2.189 -0.017 -1.193
C3 1.471 1.597 -1.698
C4 1.110 -0.405 0.200
C5 1.404 -0.772 1.479
C6 0.166 -0.959 2.170
C7 -0.793 -0.681 1.253
S8 -2.554 -0.788 1.405
C9 -2.861 0.968 1.175
O10 -2.804 -1.097 2.828
O11 -0.264 -0.350 0.051
H12 1.881 -0.848 -3.440
H13 1.643 -2.132 -2.253
H14 0.351 -0.948 -2.543
H15 1.926 1.898 -2.641
H16 0.391 1.541 -1.826
H17 1.708 2.351 -0.950
H18 2.398 -0.895 1.874
H19 -0.009 -1.256 3.188
H20 -2.370 1.506 1.982
H21 -3.939 1.110 1.213
H22 -2.472 1.267 0.203

Bonds of each atom but hydrogen, with their lengths:
C1: P2 1.837, H12 1.091, H13 1.088, H14 1.089
P2: C1 1.837, C3 1.837, C4 1.804
C3: P2 1.837, H15 1.089, H16 1.089, H17 1.088
C4: P2 1.804, C5 1.363, O11 1.383
C5: C4 1.363, C6 1.430, H18 1.077
C6: C5 1.430, C7 1.356, H19 1.075
C7: C6 1.356, S8 1.771, O11 1.354
S8: C7 1.771, C9 1.797, O10 1.477
C9: S8 1.797, H20 1.087, H21 1.088, H22 1.089
O10: S8 1.477
O11: C4 1.383, C7 1.354

Double bond: S8=O10
Aromatic bonds: C4:C5, C4:O11, C5:C6, C6:C7, C7:O11

SMILES: CP(C)c1ccc([S@](C)=O)o1

atom x y z
C1 -0.717 3.294 -0.060
S2 -2.138 2.189 0.032
C3 -1.410 0.641 -0.547
C4 -0.562 -0.096 0.478
N5 0.734 0.566 0.626
O6 1.165 0.562 1.763
P7 -0.251 -1.856 -0.097
C8 0.882 -2.446 1.214
C9 0.941 -1.614 -1.476
H10 -1.094 4.290 0.160
H11 0.050 3.035 0.665
H12 -0.294 3.287 -1.062
H13 -0.824 0.838 -1.446
H14 -2.254 0.012 -0.830
H15 -1.056 -0.168 1.450
H16 1.763 -1.816 1.337
H17 1.200 -3.453 0.948
H18 0.348 -2.497 2.161
H19 1.236 -2.604 -1.824
H20 1.828 -1.056 -1.186
H21 0.451 -1.106 -2.305

Bonds of each atom but hydrogen, with their lengths:
C1: S2 1.802, H10 1.087, H11 1.087, H12 1.088
S2: C1 1.802, C3 1.806
C3: S2 1.806, C4 1.521, H13 1.091, H14 1.090
C4: C3 1.521, N5 1.463, P7 1.877, H15 1.093
N5: C4 1.463, O6 1.216
O6: N5 1.216
P7: C4 1.877, C8 1.830, C9 1.839
C8: P7 1.830, H16 1.090, H17 1.089, H18 1.088
C9: P7 1.839, H19 1.090, H20 1.087, H21 1.089

Double bond: N5=O6

SMILES: CSC[C@H](N=O)P(C)C

atom x y z
C1 -2.032 2.255 0.626
C2 -1.822 0.990 0.984
C3 -1.477 -0.112 0.026
C4 -0.096 -0.652 0.281
C5 1.087 0.216 -0.037
C6 1.627 -0.039 -1.441
O7 2.294 -1.279 -1.571
N8 -0.046 -1.839 0.753
O9 1.294 -2.260 0.947
H10 -2.275 3.015 1.355
H11 -1.974 2.560 -0.411
H12 -1.885 0.710 2.030
H13 -1.525 0.268 -0.997
H14 -2.185 -0.934 0.121
H15 0.766 1.257 0.028
H16 1.883 0.058 0.690
H17 2.340 0.747 -1.694
H18 0.805 0.016 -2.164
H19 2.048 -1.837 -0.828
H20 1.176 -3.142 1.307

Bonds of each atom but hydrogen, with their lengths:
C1: C2 1.331, H10 1.081, H11 1.082
C2: C1 1.331, C3 1.500, H12 1.085
C3: C2 1.500, C4 1.505, H13 1.092, H14 1.089
C4: C3 1.505, C5 1.501, N8 1.278
C5: C4 1.501, C6 1.526, H15 1.091, H16 1.090
C6: C5 1.526, O7 1.414, H17 1.091, H18 1.096
O7: C6 1.414, H19 0.961
N8: C4 1.278, O9 1.418
O9: N8 1.418, H20 0.960

Double bonds: C1=C2, C4=N8

SMILES: C=CC/C(CCO)=N/O